Effects of one substituent, computed (isolated molecules, 298.15 K, machine-learned potential, ±2 kJ/mol)

Bond dissociation enthalpy:

substituent: molecule | product | bond dissociation enthalpy (kJ/mol)
isopropyl: COc1cnc(C(C)C)cn1 | COc1[c]nc(C(C)C)cn1 + [H] | 448
vinyl: C=Cc1cnc(OC)cn1 | C=Cc1cnc(OC)[c]n1 + [H] | 448
dimethylamino: COc1cnc(N(C)C)cn1 | COc1[c]nc(N(C)C)cn1 + [H] | 448
ethyl: CCc1cnc(OC)cn1 | CCc1cnc(OC)[c]n1 + [H] | 448
phenyl: COc1cnc(-c2ccccc2)cn1 | COc1[c]nc(-c2ccccc2)cn1 + [H] | 448
aminomethyl: COc1cnc(CN)cn1 | COc1[c]nc(CN)cn1 + [H] | 449
benzyl: COc1cnc(Cc2ccccc2)cn1 | COc1[c]nc(Cc2ccccc2)cn1 + [H] | 449
H: COc1cnccn1 | COc1[c]nccn1 + [H] | 450
acetyl: COc1cnc(C(C)=O)cn1 | COc1[c]nc(C(C)=O)cn1 + [H] | 451
amino: COc1cnc(N)cn1 | COc1[c]nc(N)cn1 + [H] | 452
methylthio: COc1cnc(SC)cn1 | COc1[c]nc(SC)cn1 + [H] | 452
mercapto: COc1cnc(S)cn1 | COc1[c]nc(S)cn1 + [H] | 453
carbamoyl: COc1cnc(C(N)=O)cn1 | COc1[c]nc(C(N)=O)cn1 + [H] | 453
trifluoromethyl: COc1cnc(C(F)(F)F)cn1 | COc1[c]nc(C(F)(F)F)cn1 + [H] | 454
acetoxy: COc1cnc(OC(C)=O)cn1 | COc1[c]nc(OC(C)=O)cn1 + [H] | 454
methoxy: COc1cnc(OC)cn1 | COc1[c]nc(OC)cn1 + [H] | 454
bromo: COc1cnc(Br)cn1 | COc1[c]nc(Br)cn1 + [H] | 454
methylsulfonyl: COc1cnc(S(C)(=O)=O)cn1 | COc1[c]nc(S(C)(=O)=O)cn1 + [H] | 455
hydroxy: COc1cnc(O)cn1 | COc1[c]nc(O)cn1 + [H] | 456
nitro: COc1cnc([N+](=O)[O-])cn1 | COc1[c]nc([N+](=O)[O-])cn1 + [H] | 457

Deprotonation enthalpy:

substituent: molecule | product | deprotonation enthalpy (kJ/mol)
trifluoromethyl: FC(F)(F)c1ccc(Cl)[nH]1 | FC(F)(F)c1ccc(Cl)[n-]1 | 1393
fluoro: Fc1ccc(Cl)[nH]1 | Fc1ccc(Cl)[n-]1 | 1411
methoxycarbonyl: COC(=O)c1ccc(Cl)[nH]1 | COC(=O)c1ccc(Cl)[n-]1 | 1417
4-aminophenyl: Nc1ccc(-c2ccc(Cl)[nH]2)cc1 | Nc1ccc(-c2ccc(Cl)[n-]2)cc1 | 1428
vinyl: C=Cc1ccc(Cl)[nH]1 | C=Cc1ccc(Cl)[n-]1 | 1432
propynyl: CC#Cc1ccc(Cl)[nH]1 | CC#Cc1ccc(Cl)[n-]1 | 1433
methoxy: COc1ccc(Cl)[nH]1 | COc1ccc(Cl)[n-]1 | 1439
aminomethyl: NCc1ccc(Cl)[nH]1 | NCc1ccc(Cl)[n-]1 | 1442
H: Clc1ccc[nH]1 | Clc1ccc[n-]1 | 1453
methyl: Cc1ccc(Cl)[nH]1 | Cc1ccc(Cl)[n-]1 | 1456